**Calculated reaction energies (gas phase, 298.15 K, machine-learned potential, ±0.6 kcal/mol)**

reaction: heat of reaction (kcal/mol), Gibbs energy of reaction (kcal/mol)
- SC1(Cl)CN(Br)CCO1 + Cl = SC1CN(Br)CCO1 + ClCl: 29.4, 28.5
- CC(O)(C#N)C=[O+][O-] = CC(=O)C=[O+][O-] + C#N: 4.0, -7.0
- CCC1CCN=N1 + O=CO = O=C(O)CC1CCN=N1 + C: -9.7, -7.9
- Cc1nc(C(N)Cl)n[nH]1 + Cl = Cc1nc(CN)n[nH]1 + ClCl: 33.4, 32.5
- NCCCCCCO + Cl = NCCCCCCCl + O: -4.3, -6.8
- O=C(O)c1cncc([N+](=O)[O-])c1 + O = O=C(O)c1cccnc1 + O[N+](=O)[O-]: 26.6, 25.3
- CCC + CCCOC=O = CC(C)CCOC=O + C: -4.0, -2.1
- O=S(=O)(CCCl)NCCO + Cl = CCS(=O)(=O)NCCO + ClCl: 26.8, 25.7
- C#CCC + CCC#N = C#CC(C)CC#N + C: -3.3, -1.2
- CS(=O)c1nc(CN)co1 + O = CSc1nc(CN)co1 + OO: 43.1, 41.6
- CC + N#CCCCOC=O = CC(=O)OCCCC#N + C: -10.1, -9.9
- O=[N+]([O-])c1n[nH]c2c1CCN2 + O = c1n[nH]c2c1CCN2 + O[N+](=O)[O-]: 28.2, 27.0